## Geometry, calculated (isolated molecules, Å, at the energy minimum)

### C=CCc1ccc(C(=O)OC)cc1, C11H12O2

Rotational constants (GHz): 2.293, 0.363, 0.345

25
C=CCc1ccc(C(=O)OC)cc1 C11H12O2
H -4.57 -1.64 1.57
O -2.54 -0.35 2.50
C -2.06 -0.90 1.54
H 1.31 -1.24 -1.67
C -0.12 0.62 1.39
C 1.59 0.38 -0.29
H 1.43 3.08 -3.23
H 0.55 2.04 -1.99
C 2.86 0.86 -0.94
C -3.82 -2.42 1.58
C -0.28 -1.15 -0.24
C 1.06 1.05 0.81
H -0.54 1.13 2.25
C 0.91 -0.72 -0.81
H -3.62 -2.70 2.61
H 3.41 0.01 -1.35
H -0.81 -2.00 -0.64
H 1.59 1.90 1.22
H 3.52 1.30 -0.18
H -4.15 -3.28 1.00
C 2.66 1.87 -2.03
H 3.56 2.22 -2.51
C -0.80 -0.48 0.87
O -2.62 -1.97 0.95
C 1.48 2.36 -2.44

### C=Cc1ccc(CO)cc1, C9H10O

Rotational constants (GHz): 4.381, 0.678, 0.603

20
C=Cc1ccc(CO)cc1 C9H10O
H -3.37 0.13 -1.17
C 2.78 -0.02 -0.14
C -3.01 -0.08 -0.16
O -3.55 -1.34 0.18
C -0.81 1.02 0.41
C -1.50 -0.06 -0.14
C 0.58 1.05 0.42
C 1.32 -0.00 -0.13
H -1.30 -1.95 -1.11
H 3.22 -0.86 -0.67
H 1.17 -1.90 -1.11
H 3.23 1.72 0.98
H 4.67 0.75 0.36
H -1.37 1.84 0.85
C 3.60 0.87 0.43
C 0.62 -1.08 -0.68
H -3.39 0.71 0.49
C -0.77 -1.11 -0.69
H 1.08 1.90 0.85
H -3.21 -1.58 1.04